# Reaction energies (calculated, isolated molecules, 298.15 K, from a machine-learned potential, ±3 kJ/mol)

reaction: type | heat of reaction (kJ/mol) | ΔG (kJ/mol)
CN(C)c1cccc(CC2CC2)c1 + ClCl (chlorine) -> CN(C)c1ccc(Cl)c(CC2CC2)c1 + Cl (hydrogen chloride): chlorination of the aromatic ring | -126.6 | -125.4
CN(C)c1cccc(CCCl)c1 + ClCl (chlorine) -> CN(CCl)c1cccc(CCCl)c1 + Cl (hydrogen chloride): chlorination of a saturated carbon | -139.5 | -135.8